## Computed conformers (isolated molecules, atoms numbered as in the SMILES, hydrogens last, ±0.004 eV)

### C#C/C(O)=C\C(=O)CCl

| conformer | shape | relative energy (eV) |
| --- | --- | --- |
| 1 | C2-C3-O4-H11 -1°; C3-C5-C6-O7 -3°; C5-C6-C8-Cl9 -48° | 0.000 |
| 2 | C2-C3-O4-H11 -1°; C3-C5-C6-O7 -170°; C5-C6-C8-Cl9 72° | 0.045 |
| 3 | C2-C3-O4-H11 -179°; C3-C5-C6-O7 1°; C5-C6-C8-Cl9 -43° | 0.063 |
| 4 | C2-C3-O4-H11 1°; C3-C5-C6-O7 180°; C5-C6-C8-Cl9 180° | 0.069 |
| 5 | C2-C3-O4-H11 180°; C3-C5-C6-O7 170°; C5-C6-C8-Cl9 -71° | 0.077 |

### C#C/C(O)=C\C(=O)COC(C)=O

| conformer | shape | relative energy (eV) |
| --- | --- | --- |
| 1 | C2-C3-O4-H14 1°; C3-C5-C6-O7 1°; C5-C6-C8-O9 179°; C6-C8-O9-C10 -74°; C8-O9-C10-C11 172° | 0.000 |
| 2 | C2-C3-O4-H14 1°; C3-C5-C6-O7 -179°; C5-C6-C8-O9 178°; C6-C8-O9-C10 75°; C8-O9-C10-C11 -171° | 0.017 |
| 3 | C2-C3-O4-H14 0°; C3-C5-C6-O7 -7°; C5-C6-C8-O9 -18°; C6-C8-O9-C10 -73°; C8-O9-C10-C11 -179° | 0.034 |
| 4 | C2-C3-O4-H14 179°; C3-C5-C6-O7 176°; C5-C6-C8-O9 -178°; C6-C8-O9-C10 74°; C8-O9-C10-C11 -172° | 0.040 |
| 5 | C2-C3-O4-H14 0°; C3-C5-C6-O7 -1°; C5-C6-C8-O9 -18°; C6-C8-O9-C10 171°; C8-O9-C10-C11 180° | 0.055 |

### C#C/C(O)=C\C(=O)COC(F)(F)F

| conformer | shape | relative energy (eV) |
| --- | --- | --- |
| 1 | C2-C3-O4-H15 0°; C3-C5-C6-O7 2°; C5-C6-C8-O9 -9°; C6-C8-O9-C10 176°; C8-O9-C10-F11 60° | 0.000 |
| 2 | C2-C3-O4-H15 0°; C3-C5-C6-O7 -4°; C5-C6-C8-O9 -20°; C6-C8-O9-C10 -92°; C8-O9-C10-F11 55° | 0.008 |
| 3 | C2-C3-O4-H15 0°; C3-C5-C6-O7 -2°; C5-C6-C8-O9 178°; C6-C8-O9-C10 97°; C8-O9-C10-F11 -52° | 0.066 |
| 4 | C2-C3-O4-H15 0°; C3-C5-C6-O7 160°; C5-C6-C8-O9 -52°; C6-C8-O9-C10 -176°; C8-O9-C10-F11 -177° | 0.072 |
| 5 | C2-C3-O4-H15 0°; C3-C5-C6-O7 -180°; C5-C6-C8-O9 180°; C6-C8-O9-C10 -180°; C8-O9-C10-F11 -180° | 0.077 |

### C#C/C(O)=C\C(=O)CS(C)(=O)=O

| conformer | shape | relative energy (eV) |
| --- | --- | --- |
| 1 | C2-C3-O4-H14 2°; C3-C5-C6-O7 -173°; C5-C6-C8-S9 -96°; C6-C8-S9-C10 -71° | 0.000 |
| 2 | C2-C3-O4-H14 -1°; C3-C5-C6-O7 5°; C5-C6-C8-S9 -88°; C6-C8-S9-C10 -64° | 0.009 |
| 3 | C2-C3-O4-H14 -178°; C3-C5-C6-O7 5°; C5-C6-C8-S9 -80°; C6-C8-S9-C10 -62° | 0.055 |

### C#C/C(O)=C/C(=O)C[SiH3]

| conformer | shape | relative energy (eV) |
| --- | --- | --- |
| 1 | C2-C3-O4-H11 180°; C3-C5-C6-O7 0°; C5-C6-C8-Si9 86°; hydrogen bond O4-H···O7 1.65 Å | 0.000 |
| 2 | C2-C3-O4-H11 -180°; C3-C5-C6-O7 0°; C5-C6-C8-Si9 -156°; hydrogen bond O4-H···O7 1.66 Å | 0.052 |
| 3 | C2-C3-O4-H11 180°; C3-C5-C6-O7 0°; C5-C6-C8-Si9 180°; hydrogen bond O4-H···O7 1.67 Å | 0.054 |

### C#C/C(O)=C/C(=O)Cc1ccc(C(F)(F)F)cc1

| conformer | shape | relative energy (eV) |
| --- | --- | --- |
| 1 | C2-C3-O4-H20 180°; C3-C5-C6-O7 0°; C5-C6-C8-C9 -75°; C6-C8-C9-C10 -68°; C11-C12-C13-F14 154°; hydrogen bond O4-H···O7 1.67 Å | 0.000 |
| 2 | C2-C3-O4-H20 180°; C3-C5-C6-O7 0°; C5-C6-C8-C9 -81°; C6-C8-C9-C10 -67°; C11-C12-C13-F14 141°; hydrogen bond O4-H···O7 1.66 Å | 0.001 |
| 3 | C2-C3-O4-H20 180°; C3-C5-C6-O7 1°; C5-C6-C8-C9 -64°; C6-C8-C9-C10 115°; C11-C12-C13-F14 33°; hydrogen bond O4-H···O7 1.67 Å | 0.002 |
| 4 | C2-C3-O4-H20 -180°; C3-C5-C6-O7 0°; C5-C6-C8-C9 174°; C6-C8-C9-C10 -88°; C11-C12-C13-F14 -146°; hydrogen bond O4-H···O7 1.67 Å | 0.036 |